Conformers of N#C[C@H](N)CCCO, computed (isolated molecules, atoms numbered as in the SMILES, hydrogens last, machine-learned potential, ±0.1 kcal/mol)

conformer	shape	relative energy (kcal/mol)
1	C2-C3-N4-H10 -53°; C2-C3-C5-C6 78°; C3-C5-C6-C7 -58°; C5-C6-C7-O8 79°; C6-C7-O8-H18 -126°; hydrogen bond N4-H···O8 2.22 Å	0.00
2	C2-C3-N4-H10 -58°; C2-C3-C5-C6 -49°; C3-C5-C6-C7 -62°; C5-C6-C7-O8 66°; C6-C7-O8-H18 61°	0.43
3	C2-C3-N4-H10 -50°; C2-C3-C5-C6 -151°; C3-C5-C6-C7 -51°; C5-C6-C7-O8 -53°; C6-C7-O8-H18 80°; hydrogen bond O8-H···N4 2.08 Å	0.60
4	C2-C3-N4-H10 -59°; C2-C3-C5-C6 -52°; C3-C5-C6-C7 -54°; C5-C6-C7-O8 -53°; C6-C7-O8-H18 -176°	1.07
5	C2-C3-N4-H10 -62°; C2-C3-C5-C6 -59°; C3-C5-C6-C7 -179°; C5-C6-C7-O8 60°; C6-C7-O8-H18 69°	1.52

18
N#C[C@H](N)CCCO conformer 1, 0.00 kcal/mol
N 0.739 2.643 -0.287
C 0.334 1.672 -0.769
C -0.210 0.421 -1.353
N -1.631 0.241 -1.113
C 0.594 -0.796 -0.873
C 0.302 -1.292 0.542
C 0.508 -0.285 1.660
O -0.604 0.610 1.724
H -0.057 0.507 -2.429
H -1.809 0.320 -0.118
H -2.162 0.965 -1.577
H 1.656 -0.566 -0.972
H 0.369 -1.604 -1.570
H 0.952 -2.149 0.728
H -0.723 -1.662 0.604
H 0.581 -0.808 2.614
H 1.435 0.273 1.511
H -0.275 1.509 1.678

18
N#C[C@H](N)CCCO conformer 2, 0.43 kcal/mol
N 2.058 -0.668 1.775
C 1.483 0.041 1.064
C 0.727 0.951 0.172
N 0.953 2.359 0.461
C -0.770 0.648 0.265
C -1.161 -0.819 0.123
C -0.799 -1.449 -1.211
O 0.603 -1.554 -1.420
H 1.074 0.744 -0.838
H 0.709 2.565 1.421
H 1.928 2.597 0.342
H -1.125 1.019 1.229
H -1.257 1.248 -0.505
H -2.242 -0.899 0.251
H -0.711 -1.405 0.929
H -1.271 -2.431 -1.294
H -1.169 -0.835 -2.032
H 0.971 -2.114 -0.732

18
N#C[C@H](N)CCCO conformer 3, 0.60 kcal/mol
N -0.247 2.977 2.250
C -0.258 1.975 1.671
C -0.224 0.689 0.947
N 0.789 -0.218 1.497
C 0.019 0.918 -0.550
C -0.601 -0.154 -1.446
C -0.273 -1.591 -1.059
O 1.114 -1.822 -0.931
H -1.200 0.220 1.085
H 1.669 0.278 1.580
H 0.533 -0.508 2.433
H -0.382 1.890 -0.834
H 1.098 0.964 -0.709
H -0.263 0.024 -2.467
H -1.689 -0.041 -1.444
H -0.788 -1.859 -0.131
H -0.640 -2.262 -1.834
H 1.342 -1.480 -0.058

18
N#C[C@H](N)CCCO conformer 4, 1.07 kcal/mol
N 0.550 -2.558 1.423
C -0.100 -1.700 0.998
C -0.945 -0.620 0.437
N -2.339 -1.007 0.285
C -0.388 -0.153 -0.905
C 1.091 0.217 -0.880
C 1.441 1.243 0.177
O 0.575 2.360 0.012
H -0.906 0.213 1.141
H -2.413 -1.806 -0.331
H -2.736 -1.278 1.175
H -0.548 -0.947 -1.638
H -0.988 0.702 -1.208
H 1.701 -0.671 -0.706
H 1.364 0.612 -1.859
H 1.325 0.814 1.178
H 2.485 1.541 0.065
H 0.831 3.039 0.636